Bond strengths of CC(=O)C1C=CC=C1, calculated (gas phase, 298.15 K, machine-learned potential, ±0.02 eV)

bond: radicals formed, bond dissociation enthalpy (eV)
C-C: C[C]=O + [CH]1C=CC=C1, 2.807
C-H: CC(=O)[C]1C=CC=C1 + [H], 3.351
C-C: [CH3] + O=[C]C1C=CC=C1, 3.717
C-H: [CH2]C(=O)C1C=CC=C1 + [H], 4.150
C-H: CC(=O)C1C=[C]C=C1 + [H], 5.014
C-H: CC(=O)C1[C]=CC=C1 + [H], 5.045